## Effects of one substituent (calculated, isolated molecules, 298.15 K, ±2 kJ/mol)

### Bond dissociation enthalpy

{"substituent": "trimethylsilyl", "molecule": "C[Si](C)(C)CC(CO)B(O)O", "product": "C[Si](C)(C)C[CH]B(O)O + [CH2]O", "bond_dissociation_enthalpy_kj_per_mol": 324}
{"substituent": "amino", "molecule": "NCC(CO)B(O)O", "product": "NC[CH]B(O)O + [CH2]O", "bond_dissociation_enthalpy_kj_per_mol": 337}
{"substituent": "hydroxy", "molecule": "OCC(CO)B(O)O", "product": "[CH2]O + OC[CH]B(O)O", "bond_dissociation_enthalpy_kj_per_mol": 339}
{"substituent": "H", "molecule": "CC(CO)B(O)O", "product": "C[CH]B(O)O + [CH2]O", "bond_dissociation_enthalpy_kj_per_mol": 342}
{"substituent": "cyanomethyl", "molecule": "N#CCCC(CO)B(O)O", "product": "N#CCC[CH]B(O)O + [CH2]O", "bond_dissociation_enthalpy_kj_per_mol": 343}
{"substituent": "2-furyl", "molecule": "OCC(Cc1ccco1)B(O)O", "product": "[CH2]O + OB(O)[CH]Cc1ccco1", "bond_dissociation_enthalpy_kj_per_mol": 345}

{"substituent": "H", "molecule": "CS(=O)(=O)c1ncccn1", "product": "CS(=O)(=O)c1n[c]ccn1 + [H]", "bond_dissociation_enthalpy_kj_per_mol": 451}
{"substituent": "ethyl", "molecule": "CCc1ccnc(S(C)(=O)=O)n1", "product": "CCc1c[c]nc(S(C)(=O)=O)n1 + [H]", "bond_dissociation_enthalpy_kj_per_mol": 452}
{"substituent": "ethynyl", "molecule": "C#Cc1ccnc(S(C)(=O)=O)n1", "product": "C#Cc1c[c]nc(S(C)(=O)=O)n1 + [H]", "bond_dissociation_enthalpy_kj_per_mol": 453}
{"substituent": "cyclopropyl", "molecule": "CS(=O)(=O)c1nccc(C2CC2)n1", "product": "CS(=O)(=O)c1n[c]cc(C2CC2)n1 + [H]", "bond_dissociation_enthalpy_kj_per_mol": 453}
{"substituent": "dimethylamino", "molecule": "CN(C)c1ccnc(S(C)(=O)=O)n1", "product": "CN(C)c1c[c]nc(S(C)(=O)=O)n1 + [H]", "bond_dissociation_enthalpy_kj_per_mol": 454}
{"substituent": "hydroxymethyl", "molecule": "CS(=O)(=O)c1nccc(CO)n1", "product": "CS(=O)(=O)c1n[c]cc(CO)n1 + [H]", "bond_dissociation_enthalpy_kj_per_mol": 455}
{"substituent": "mercapto", "molecule": "CS(=O)(=O)c1nccc(S)n1", "product": "CS(=O)(=O)c1n[c]cc(S)n1 + [H]", "bond_dissociation_enthalpy_kj_per_mol": 455}
{"substituent": "formyl", "molecule": "CS(=O)(=O)c1nccc(C=O)n1", "product": "CS(=O)(=O)c1n[c]cc(C=O)n1 + [H]", "bond_dissociation_enthalpy_kj_per_mol": 455}
{"substituent": "carbamoyl", "molecule": "CS(=O)(=O)c1nccc(C(N)=O)n1", "product": "CS(=O)(=O)c1n[c]cc(C(N)=O)n1 + [H]", "bond_dissociation_enthalpy_kj_per_mol": 456}
{"substituent": "acetamido", "molecule": "CC(=O)Nc1ccnc(S(C)(=O)=O)n1", "product": "CC(=O)Nc1c[c]nc(S(C)(=O)=O)n1 + [H]", "bond_dissociation_enthalpy_kj_per_mol": 457}
{"substituent": "acetoxy", "molecule": "CC(=O)Oc1ccnc(S(C)(=O)=O)n1", "product": "CC(=O)Oc1c[c]nc(S(C)(=O)=O)n1 + [H]", "bond_dissociation_enthalpy_kj_per_mol": 457}
{"substituent": "methoxy", "molecule": "COc1ccnc(S(C)(=O)=O)n1", "product": "COc1c[c]nc(S(C)(=O)=O)n1 + [H]", "bond_dissociation_enthalpy_kj_per_mol": 458}

### Exchange of bromine for chlorine with Cl

{"substituent": "amino", "molecule": "N#Cc1ccc(CCC(N)Br)cc1", "product": "N#Cc1ccc(CCC(N)Cl)cc1 + Br", "reaction_enthalpy_kj_per_mol": 6}
{"substituent": "carbamoyl", "molecule": "N#Cc1ccc(CCC(Br)C(N)=O)cc1", "product": "N#Cc1ccc(CCC(Cl)C(N)=O)cc1 + Br", "reaction_enthalpy_kj_per_mol": 7}
{"substituent": "trifluoromethyl", "molecule": "N#Cc1ccc(CCC(Br)C(F)(F)F)cc1", "product": "N#Cc1ccc(CCC(Cl)C(F)(F)F)cc1 + Br", "reaction_enthalpy_kj_per_mol": 8}
{"substituent": "H", "molecule": "N#Cc1ccc(CCCBr)cc1", "product": "N#Cc1ccc(CCCCl)cc1 + Br", "reaction_enthalpy_kj_per_mol": 9}
{"substituent": "cyclobutyl", "molecule": "N#Cc1ccc(CCC(Br)C2CCC2)cc1", "product": "N#Cc1ccc(CCC(Cl)C2CCC2)cc1 + Br", "reaction_enthalpy_kj_per_mol": 9}
{"substituent": "formyl", "molecule": "N#Cc1ccc(CCC(Br)C=O)cc1", "product": "N#Cc1ccc(CCC(Cl)C=O)cc1 + Br", "reaction_enthalpy_kj_per_mol": 11}
{"substituent": "dimethylphosphino", "molecule": "CP(C)C(Br)CCc1ccc(C#N)cc1", "product": "CP(C)C(Cl)CCc1ccc(C#N)cc1 + Br", "reaction_enthalpy_kj_per_mol": 11}
{"substituent": "dimethylamino", "molecule": "CN(C)C(Br)CCc1ccc(C#N)cc1", "product": "CN(C)C(Cl)CCc1ccc(C#N)cc1 + Br", "reaction_enthalpy_kj_per_mol": 13}